Bond dissociation enthalpies of SC1CCC(Cc2ccccc2)C1 (calculated, isolated molecules, 298.15 K, ±0.6 kcal/mol)

bond	radicals formed	bond dissociation enthalpy (kcal/mol)
C-H	SC1CCC(Cc2cc[c]cc2)C1 + [H] (hydrogen atom)	112.9
C-H	SC1CCC(Cc2c[c]ccc2)C1 + [H] (hydrogen atom)	112.5
C-H	SC1CCC(Cc2[c]cccc2)C1 + [H] (hydrogen atom)	112.4
C-C	[CH2]C1CCC(S)C1 + [c]1ccccc1 (phenyl radical)	103.2
C-H	SC1C[CH]C(Cc2ccccc2)C1 + [H] (hydrogen atom)	96.9
C-H	SC1[CH]C(Cc2ccccc2)CC1 + [H] (hydrogen atom)	95.8
C-H	SC1[CH]CC(Cc2ccccc2)C1 + [H] (hydrogen atom)	95.3
C-H	SC1CC[C](Cc2ccccc2)C1 + [H] (hydrogen atom)	94.9
C-H	S[C]1CCC(Cc2ccccc2)C1 + [H] (hydrogen atom)	90.6
C-H	SC1CCC([CH]c2ccccc2)C1 + [H] (hydrogen atom)	88.3
S-H	[S]C1CCC(Cc2ccccc2)C1 + [H] (hydrogen atom)	87.1
C-C	SC1C[CH]CC1 + [CH2]c1ccccc1 (benzyl radical)	74.5
C-S	[SH] (sulfanyl radical) + [CH]1CCC(Cc2ccccc2)C1	71.7